# Reaction energies, calculated (gas phase, 298.15 K, machine-learned potential, ±0.03 eV)

reaction: heat of reaction (eV)
NC(=O)C1CN(S)CCO1 + chlorine (ClCl) ⇌ NC(=O)C1CN(S)CC(Cl)O1 + hydrogen chloride (Cl): -1.312